## Car of single atoms of C and N, C14N12, computed

Start (Å):
C -4.59 -0.09 0.10
C -3.28 -0.09 0.04
N -1.89 -0.03 0.11
C -0.57 -0.01 -0.04
N 0.84 -0.02 -0.04
N 2.27 -0.01 0.05
N 3.50 -0.07 -0.05
N 4.60 0.33 -0.06
C 4.70 1.66 0.02
N 3.50 1.86 0.09
C 2.22 2.17 0.02
N 1.76 3.32 0.02
C 0.61 3.72 -0.04
C -0.76 3.75 0.05
C -2.07 3.39 -0.15
N -2.64 2.22 0.08
N -3.77 1.82 0.07
C -4.53 1.37 -0.00
C -1.52 -1.42 -0.10
N -4.11 -1.42 -0.03
N -3.50 -2.44 0.07
C -2.19 -2.59 0.02
N 4.13 -1.45 -0.22
C 1.44 -1.42 0.01
C 2.17 -2.54 -0.09
C 3.38 -2.54 -0.09

Relaxed: C14N10 and N2 (nitrogen)
Energy released: 48.7 eV, ±2%

Heated to 2200 K, 1.5 ps at each temperature: C5N4, C6N2, C3N2 and 2 N2 (nitrogen)

## Heart of single atoms of Si, Si20

Start (Å):
Si (-0.00, 2.00, 0.05); Si (0.88, 3.51, 0.02); Si (2.54, 4.43, 0.01); Si (4.16, 4.31, 0.04); Si (5.59, 3.21, -0.01); Si (6.06, 1.49, -0.07); Si (5.46, -0.44, 0.02); Si (4.42, -1.75, 0.00); Si (3.11, -3.10, -0.04); Si (1.58, -4.25, 0.01); Si (0.35, -5.62, -0.01); Si (-1.63, -4.30, -0.05); Si (-3.06, -3.00, -0.02); Si (-4.39, -1.81, -0.00); Si (-5.48, -0.33, -0.02); Si (-6.04, 1.42, 0.02); Si (-5.62, 3.22, 0.11); Si (-4.22, 4.41, -0.00); Si (-2.45, 4.33, -0.00); Si (-0.82, 3.55, -0.06)

Relaxed: Si20
Energy released: 55.9 eV, ±2%

Relaxed positions (Å):
Si (1.42, 0.51, 1.28); Si (0.81, 2.70, 0.79); Si (1.40, 3.25, -1.47); Si (3.06, 3.42, 0.51); Si (3.56, 2.04, -1.31); Si (2.88, -0.06, -0.39); Si (2.95, -2.23, -1.20); Si (0.68, 1.01, -1.16); Si (0.96, -1.15, -2.13); Si (0.99, -2.39, 0.13); Si (-0.79, -2.69, -1.34); Si (-1.53, -1.48, 0.58); Si (0.55, -1.41, 2.29); Si (-1.83, -1.70, 2.92); Si (-1.28, 0.39, 2.10); Si (-1.50, 0.85, -0.27); Si (-3.46, 1.19, -1.54); Si (-4.30, 3.37, -1.58); Si (-2.78, 2.95, -0.04); Si (-1.35, 2.72, 1.80)

## Ladder of single atoms of B and N, B8N8

Start (Å):
B -0.10 1.53 -0.05
N -0.07 2.94 -0.03
B -0.01 4.45 -0.06
N -0.03 5.87 -0.03
B -0.04 7.45 0.04
N -0.09 8.78 -0.10
B 2.98 -0.16 0.00
N 3.16 1.46 -0.00
B 3.05 2.88 -0.06
N 3.05 4.42 0.07
B 2.99 5.91 -0.08
N 3.15 7.31 0.03
B 3.12 8.90 -0.06
N 1.55 1.56 0.05
B 1.60 4.56 -0.02
N 1.50 7.39 -0.07

Relaxed: B8N8
Energy released: 550 kcal/mol, ±2%

## Stick-man of single atoms of Be and O, Be9O10

Start (Å):
O (1.79, 0.11, -0.05); Be (0.97, 1.52, 0.03); O (-0.95, 1.55, 0.10); Be (-1.73, -0.02, -0.03); O (-0.72, -1.49, -0.01); Be (0.90, -1.45, 0.05); O (0.07, -3.43, 0.02); Be (-0.01, -5.33, 0.04); O (0.01, -7.04, -0.12); Be (-4.11, -2.62, -0.01); O (-2.49, -3.01, -0.05); Be (2.45, -2.97, -0.08); O (4.25, -2.48, 0.04); Be (-2.89, -11.74, -0.01); O (-2.11, -10.41, 0.06); Be (-1.26, -9.05, 0.00); O (1.27, -9.06, -0.09); Be (2.08, -10.35, -0.01); O (2.88, -11.78, 0.11)

Relaxed: Be9O10
Energy released: 3685 kJ/mol, ±2%

Relaxed positions (Å):
O (0.89, -1.57, 0.06); Be (0.10, -0.36, 0.09); O (-1.24, 0.14, 0.12); Be (-1.91, -1.16, 0.10); O (-1.69, -2.57, 0.07); Be (-0.23, -2.78, 0.05); O (0.82, -3.93, 0.01); Be (0.45, -5.35, -0.02); O (-0.96, -5.96, -0.03); Be (-2.38, -6.26, -0.02); O (-3.26, -7.39, -0.04); Be (1.88, -2.77, 0.02); O (3.37, -2.87, -0.01); Be (-2.25, -8.43, -0.07); O (-0.84, -8.69, -0.08); Be (-0.17, -7.38, -0.06); O (1.27, -6.71, -0.05); Be (2.62, -7.21, -0.06); O (3.98, -7.76, -0.06)

## Stick-man of single atoms of C and F, C13F6

Start (Å):
C 1.25 -0.06 0.09
C 0.59 1.14 0.07
F -0.71 1.23 0.10
F -1.30 0.10 -0.05
C -0.72 -1.10 0.01
F 0.64 -1.13 0.02
C -0.00 -2.44 -0.00
C 0.00 -3.81 -0.11
F -0.04 -5.08 0.09
C -3.01 -0.58 -0.03
C -1.96 -1.22 -0.01
C 2.00 -1.18 0.02
C 3.04 -0.42 -0.07
F -2.14 -8.59 -0.11
C -1.64 -7.53 -0.09
C -0.87 -6.70 0.02
C 0.96 -6.66 0.04
F 1.41 -7.57 -0.03
C 2.18 -8.53 -0.00

Relaxed: C5F2, C4F2, C3F2 and C
Energy released: 54.0 eV, ±2%

Relaxed positions (Å):
C 2.73 0.48 0.06
C 1.85 1.52 -0.08
F 0.57 1.47 -0.05
F -1.96 -0.98 -0.31
C -1.86 -2.29 -0.18
F 2.22 -0.74 0.25
C -0.55 -2.76 -0.00
C 0.52 -3.29 0.15
F 1.67 -3.78 0.31
C -3.88 -3.93 -0.25
C -2.95 -3.06 -0.22
C 4.08 0.68 0.01
C 5.33 0.92 -0.07
F -4.00 -7.02 0.31
C -2.77 -6.84 0.21
C -1.56 -6.82 0.11
C -0.21 -6.39 0.05
F 0.57 -7.45 -0.17
C -0.11 -9.86 -0.15

Heated to 2200 K, 1.5 ps at each temperature: C5F2 and 2 C4F2

## Tree of single atoms of Cl and Na, Na6Cl6

Start (Å):
Na (0.04, 0.03, 0.01); Na (-0.14, 2.66, 0.02); Cl (-0.04, 5.23, -0.06); Na (0.02, 7.67, 0.05); Cl (-0.06, 10.46, -0.01); Cl (-0.01, 12.97, -0.11); Cl (-5.45, 5.46, -0.03); Cl (-2.87, 4.55, 0.02); Na (2.85, 4.60, -0.04); Na (5.56, 5.59, -0.04); Na (-3.74, 10.24, 0.11); Cl (3.62, 10.04, 0.02)

Relaxed: Na6Cl6
Energy released: 1735 kJ/mol, ±2%